## Tautomeric equilibria (calculated, gas phase, 298.15 K, ±0.02 eV)

tautomer A	tautomer B	ΔH (A to B) (eV)	ΔG (A to B) (eV)
CCC(=O)c1cccc(C)c1	CC=C(O)c1cccc(C)c1	0.499	0.477